Calculated isomers (gas phase, 298.15 K)

**C17H26S2 (±0.013 eV)**

| isomer | relative enthalpy (eV) |
| --- | --- |
| C#C[C@@]12CSCC[C@H]1SC[C@@H]2[C@H](C)C1CCCCC1 | 0.465 |
| C#C[C@@]12CSCC[C@@H]1SC[C@H]2[C@H](C)C1CCCCC1 | 0.160 |
| C#C[C@@]12CSCC[C@@H]1SC[C@@H]2[C@@H](C)C1CCCCC1 | 0.000 |

**C5H6F3NO4 (±0.02 eV)**

| isomer | relative enthalpy (eV) |
| --- | --- |
| O=[N+]([O-])O[C@@H]1C[C@@H](C(F)(F)F)CO1 | 4.930 |
| CC(=O)CN(OC(F)(F)F)C(=O)O | 2.034 |
| N[C@@H](C(=O)OCC(=O)O)C(F)(F)F | 0.474 |
| N[C@@H](C(=O)O)C(=O)OCC(F)(F)F | 0.460 |
| NC(=O)[C@@H](O)C(=O)OCC(F)(F)F | 0.446 |
| O=C(O)CN[C@@H](C(=O)O)C(F)(F)F | 0.377 |
| COC(=O)N[C@@H](C(=O)O)C(F)(F)F | 0.136 |
| O=C(O)CNC(=O)OCC(F)(F)F | 0.000 |

**C5H7BO3S (±0.02 eV)**

| isomer | relative enthalpy (eV) |
| --- | --- |
| C=C/C=C(\S)C(=O)B(O)O | 1.900 |
| CSc1ccc(B(O)O)o1 | 1.338 |
| OB(O)OCc1cccs1 | 0.000 |

**C6H7FO2 (±0.008 eV)**

| isomer | relative enthalpy (eV) |
| --- | --- |
| O=CC/C=C/C(=O)CF | 0.013 |
| O=CC/C=C\C(=O)CF | 0.000 |

**C12H11ClO3 (±0.011 eV)**

| isomer | relative enthalpy (eV) |
| --- | --- |
| C=CO[C@@H](/C=C\c1ccc(Cl)cc1)C(=O)O | 0.011 |
| C=CO[C@@H](/C=C/c1ccc(Cl)cc1)C(=O)O | 0.000 |

**C4H8FN (±0.013 eV)**

| isomer | relative enthalpy (eV) |
| --- | --- |
| FN1CCCC1 | 1.632 |
| F[C@@H]1CCNC1 | 0.000 |

**C6H7NO3 (±0.02 eV)**

| isomer | relative enthalpy (eV) |
| --- | --- |
| C#CCNC(=O)CC(=O)O | 0.793 |
| Cc1cc(CC(=O)O)no1 | 0.566 |
| CC(=O)Oc1ccc(N)o1 | 0.437 |
| O=C(O)CNc1ccco1 | 0.268 |
| N[C@@H](C(=O)O)c1ccco1 | 0.153 |
| CC(=O)Oc1nc(C)co1 | 0.093 |
| COC(=O)c1coc(C)n1 | 0.051 |
| N#CC/C=C(\O)CC(=O)O | 0.000 |

**C11H11FO3 (±0.011 eV)**

| isomer | relative enthalpy (eV) |
| --- | --- |
| CC(=O)O/C=C(/O)Cc1ccc(F)cc1 | 0.152 |
| CC(=O)O/C=C(\O)Cc1ccc(F)cc1 | 0.000 |